Reaction energies, computed (gas phase, 298.15 K, ±1.8 to 5 kJ/mol)

reaction	ΔH (kJ/mol)	Gibbs energy of reaction (kJ/mol)	log10 K
N#Cc1c(F)cc(S(=O)(=O)C2CCCC2)cc1CO ⇌ N#Cc1c(F)cc(S(=O)(=O)C2CCCC2)cc1C=O + [H][H]	77	42	-7.3
N#Cc1c(F)cc(S(=O)(=O)C2CCCC2)cc1CO + ClCl ⇌ N#Cc1c(CO)cc(S(=O)(=O)C2CCCC2)c(Cl)c1F + Cl	-94	-91	15.9
N#Cc1c(F)cc(S(=O)(=O)C2CCCC2)cc1CO + ClCl ⇌ N#Cc1c(F)cc(S(=O)(=O)C2CCCC2)c(Cl)c1CO + Cl	-96	-91	15.9
N#Cc1c(F)cc(S(=O)(=O)C2CCCC2)cc1CO + O[N+](=O)[O-] ⇌ N#Cc1c(F)cc(S(=O)(=O)C2CCCC2)c([N+](=O)[O-])c1CO + O	-79	-72	12.6
C=Cc1cnc(C#N)nc1 + C ⇌ C=C + Cc1cnc(C#N)nc1	25	19	-3.3
C=Cc1cnc(C#N)nc1 + O[N+](=O)[O-] ⇌ C=Cc1cnc(C#N)nc1[N+](=O)[O-] + O	-93	-88	15.4
C=Cc1cnc(C#N)nc1 + ClCl ⇌ C=Cc1cnc(C#N)nc1Cl + Cl	-123	-120	21.0
C=Cc1cnc(C#N)nc1 + Br ⇌ N#Cc1ncc(CCBr)cn1	-62	-16	2.9
COC1CC(F)OC1=O + ClCl ⇌ COC1(Cl)CC(F)OC1=O + Cl	-121	-119	20.9
COC1CC(F)OC1=O + ClCl ⇌ COC1C(=O)OC(F)C1Cl + Cl	-104	-102	17.9
CC(=O)c1cc(F)nc(CN)c1 + CN ⇌ CN=C(C)c1cc(F)nc(CN)c1 + O	-5	0	0.0
CC(=O)c1cc(F)nc(CN)c1 + ClCl ⇌ CC(=O)c1cc(F)nc(CN)c1Cl + Cl	-99	-97	16.9
CC(=O)c1cc(F)nc(CN)c1 + O ⇌ CC(O)(O)c1cc(F)nc(CN)c1	-20	30	-5.3
CC(=O)c1cc(F)nc(CN)c1 + [H][H] ⇌ CC(O)c1cc(F)nc(CN)c1	-59	-22	3.8
COCC(O)S ⇌ COC=CS + O	34	-12	2.1
COCC(O)S + C ⇌ CCOC + OCS	25	16	-2.8
COCC(O)S + C ⇌ CC(O)S + COC	21	14	-2.5
COCC(O)S + ClCl ⇌ OC(S)COCCl + Cl	-131	-129	22.6
CC(=O)c1ncc(C2CC2)cn1 + C#N ⇌ CC(O)(C#N)c1ncc(C2CC2)cn1	-60	-10	1.8
CC(=O)c1ncc(C2CC2)cn1 + ClCl ⇌ CC(=O)c1ncc(C2CC2)c(Cl)n1 + Cl	-127	-125	21.9
CC(=O)c1ncc(C2CC2)cn1 + CN ⇌ CN=C(C)c1ncc(C2CC2)cn1 + O	-7	-1	0.1
CC(=O)c1ncc(C2CC2)cn1 + [H][H] ⇌ CCCc1cnc(C(C)=O)nc1	-150	-119	20.8
CS(=O)(=O)C1OC1c1ccco1 + ClCl ⇌ CS(=O)(=O)C1OC1c1occc1Cl + Cl	-107	-104	18.3
CS(=O)(=O)C1OC1c1ccco1 + O ⇌ CS(=O)(=O)C(O)C(O)c1ccco1	-105	-56	9.8
CS(=O)(=O)C1OC1c1ccco1 + O[N+](=O)[O-] ⇌ CS(=O)(=O)C1OC1c1occc1[N+](=O)[O-] + O	-104	-97	17.0
CS(=O)(=O)C1OC1c1ccco1 + O[N+](=O)[O-] ⇌ CS(=O)(=O)C1OC1c1cc([N+](=O)[O-])co1 + O	-107	-101	17.6
COC(Cc1ccc(C)cc1)=NCCN + ClCl ⇌ COC(Cc1ccc(C)c(Cl)c1)=NCCN + Cl	-127	-121	21.3
COC(Cc1ccc(C)cc1)=NCCN + O[N+](=O)[O-] ⇌ COC(Cc1ccc(C)c([N+](=O)[O-])c1)=NCCN + O	-121	-111	19.4
COC(Cc1ccc(C)cc1)=NCCN + ClCl ⇌ COC(Cc1ccc(C)cc1Cl)=NCCN + Cl	-125	-119	20.9
COC(Cc1ccc(C)cc1)=NCCN + [H][H] ⇌ COC(Cc1ccc(C)cc1)NCCN	-54	-17	2.9